**Computed reaction enthalpies from bond strengths (isolated molecules, 298.15 K, bond dissociation enthalpies in kJ/mol, from a machine-learned potential, ±3 kJ/mol)**

Cc1ccc(CN(C=O)CS)cc1 + F → O=CN(CS)Cc1ccc(F)cc1 + C
Broken: C-C in Cc1ccc(CN(C=O)CS)cc1 433.8, F-H in F 570.3
Formed: C-F in O=CN(CS)Cc1ccc(F)cc1 529.3, C-H in C 438.0
ΔH = 1004.1 - 967.3 = 36.8 kJ/mol

N#Cc1ccc(CN(C=O)CBr)cc1 + ClCl → N#Cc1ccc(Cl)cc1 + O=CN(CCl)CBr
Broken: C-C in N#Cc1ccc(CN(C=O)CBr)cc1 411.7, Cl-Cl in ClCl 242.0
Formed: C-Cl in N#Cc1ccc(Cl)cc1 404.0, C-Cl in O=CN(CCl)CBr 328.7
ΔH = 653.7 - 732.7 = -79.0 kJ/mol

N#Cc1ccc(CN(C=O)CC(F)(F)F)cc1 + C → CN(C=O)CC(F)(F)F + Cc1ccc(C#N)cc1
Broken: N-C in N#Cc1ccc(CN(C=O)CC(F)(F)F)cc1 339.9, C-H in C 438.0
Formed: N-C in CN(C=O)CC(F)(F)F 391.4, C-H in Cc1ccc(C#N)cc1 373.2
ΔH = 777.9 - 764.6 = 13.3 kJ/mol